**Computed proton affinities (gas phase, 298.15 K, from a machine-learned potential, ±1.9 kJ/mol)**

N#Cc1cocc1O:

ion formed,atom,proton affinity (kJ/mol)
[NH+]#Cc1cocc1O,N,803.7
N#Cc1cocc1[OH2+],O,676.8

CN=C(CF)OC:

ion formed,atom,proton affinity (kJ/mol)
C[NH+]=C(CF)OC,N,930.6
CN=C(CF)[OH+]C,O,777.0